Calculated bond lengths and angles of O=C(OC1CCC1)[C@H]1CCCN[C@@H]1NO (isolated molecules, atoms numbered as in the SMILES, hydrogens last)

| bond | length (Å) |
| --- | --- |
| O1=C2 | 1.205 |
| C2-O3 | 1.350 |
| O3-C4 | 1.431 |
| C4-C5 | 1.533 |
| C5-C6 | 1.548 |
| C6-C7 | 1.548 |
| C2-C8 | 1.504 |
| C8-C9 | 1.526 |
| C9-C10 | 1.525 |
| C10-C11 | 1.526 |
| C11-N12 | 1.462 |
| N12-C13 | 1.452 |
| C13-N14 | 1.451 |
| N14-O15 | 1.440 |
| C7-C4 | 1.528 |
| C13-C8 | 1.538 |

| angle | value (degrees) |
| --- | --- |
| O1-C2-O3 | 123.4 |
| O1-C2-C8 | 125.0 |
| O3-C2-C8 | 111.6 |
| C2-O3-C4 | 114.7 |
| O3-C4-C5 | 117.8 |
| O3-C4-C7 | 113.8 |
| C5-C4-C7 | 89.5 |
| C4-C5-C6 | 87.2 |
| C5-C6-C7 | 88.2 |
| C6-C7-C4 | 87.3 |
| C2-C8-C9 | 112.6 |
| C2-C8-C13 | 108.6 |
| C9-C8-C13 | 109.0 |
| C8-C9-C10 | 109.9 |